# Calculated geometry (isolated molecules, Å, at the energy minimum)

## CC(C)(C)[C@@H](C#N)CBr, C7H12BrN

21
CC(C)(C)[C@@H](C#N)CBr
Br 2.2662 -2.9737 0.5359
H 0.7373 1.7789 0.9875
H -2.5548 0.2262 -0.0001
N 2.9815 0.6544 -0.8181
H -1.3527 1.8467 -1.3481
H 0.3980 1.7699 -1.5619
C -0.2047 1.2344 1.0592
H -1.7520 -1.0213 0.9383
H -1.8462 -1.1632 -0.8223
H -0.6379 0.5423 -2.2986
C -0.4102 0.3242 -0.1490
C 0.7752 -0.6713 -0.3062
H 1.3932 -1.0085 1.7540
H 0.5593 -1.3115 -1.1650
H 0.0735 -2.0627 1.1978
C 0.9903 -1.5616 0.9129
C -1.7109 -0.4634 0.0038
H -1.0128 1.9640 1.1093
H -0.2101 0.6736 1.9941
C -0.5002 1.1713 -1.4176
C 2.0180 0.0516 -0.6058

Rotational constants (GHz): 1.878, 0.611, 0.521

## CC(C)(C)[C@@H](C#N)CC1CC1, C10H17N

28
CC(C)(C)[C@@H](C#N)CC1CC1
H 0.7562 1.5806 1.6188
H -1.0046 1.1362 0.4807
H 2.6221 -1.8140 -0.2857
H 1.7242 1.8216 0.1579
H 0.5230 0.1941 -1.2369
H 3.5400 -0.6572 0.6812
H 2.4921 1.3061 1.6594
C 1.4158 -0.2703 0.6633
H -2.4257 0.9702 -2.9773
H 0.9974 -2.1515 1.6678
C 0.1122 -1.7835 -0.8058
H -3.2962 1.7775 -0.1121
H -2.3914 -0.9079 -1.3379
H 1.9955 -1.0293 2.5936
H -4.2545 0.7395 -1.2595
C -1.1168 0.1079 0.1343
C -2.1552 0.0758 -0.9543
H 0.2642 -0.7450 2.4509
C 1.1445 -1.0999 1.9156
H 2.9191 -0.1842 -0.9018
H -1.4785 2.0036 -1.8152
N -0.0150 -2.8849 -1.1359
C -3.2822 1.0640 -0.9232
H -1.4452 -0.4907 0.9853
C 1.5986 1.1976 1.0447
C -2.1894 1.2001 -1.9501
C 2.6989 -0.7641 -0.0038
C 0.2507 -0.3924 -0.3537

Rotational constants (GHz): 1.630, 0.708, 0.591